Computed positions (nm), relaxed positions (nm), forces (kJ/mol/nm, ±9) and work on the way back, half of force times distance (kJ/mol), distorted molecules. Atoms in the order of the SMILES, hydrogens last

**C[S@](=O)C[C@@H]1CO1**

15
positions, relaxed positions, forces, work
C -0.0390 0.0965 -0.1744 -0.0471 0.1043 -0.1749 -10163 -35 2989 40.3
S -0.0240 0.1859 -0.0207 -0.0219 0.1830 -0.0159 -17857 -19297 4762 20.7
O 0.0619 0.2719 -0.0433 0.0840 0.2848 -0.0347 18678 19155 -4308 311.4
C 0.0586 0.0426 0.0728 0.0581 0.0422 0.0659 2842 -188 -3730 12.2
C -0.0315 -0.0716 0.0981 -0.0375 -0.0676 0.1000 -3916 9900 2638 34.1
C 0.0081 -0.1954 0.1024 0.0068 -0.2067 0.1069 2781 -10708 6453 73.2
O -0.0564 -0.1630 -0.0030 -0.0686 -0.1599 -0.0051 -3556 1602 -5503 30.0
H -0.0849 0.1617 -0.2466 -0.0934 0.1788 -0.2391 -557 891 40 10.1
H -0.1188 0.0109 -0.1696 -0.1115 0.0175 -0.1634 2030 1076 69 11.2
H 0.0429 0.0829 -0.2142 0.0501 0.0756 -0.2147 8218 -2343 -3183 38.9
H 0.1105 0.0935 0.1544 0.1004 0.0858 0.1566 -416 -440 344 4.2
H 0.1477 0.0006 -0.0024 0.1392 0.0073 0.0019 -1886 1201 1675 15.6
H -0.1213 -0.0150 0.1590 -0.1236 -0.0391 0.1595 1380 -2439 -1277 27.5
H 0.1071 -0.2241 0.0851 0.1104 -0.2298 0.0856 1781 -104 73 3.3
H -0.0401 -0.2788 0.1715 -0.0455 -0.2763 0.1713 642 1730 -1042 0.5

Sum of the work: 633.1 kJ/mol. Energy above the relaxed shape: 543.1 kJ/mol

**C=CC=C=CC(=O)O**

14
positions, relaxed positions, forces, work
C -0.0050 0.2348 -0.0307 -0.0050 0.2348 -0.0307 6343 2479 -6410 0.0
C -0.0731 0.1689 0.0439 -0.0922 0.1898 0.0598 -9193 4314 8677 201.9
C -0.1087 0.0484 0.0963 -0.1087 0.0484 0.0963 589 -4130 -125 0.0
C -0.0732 -0.0521 0.0201 -0.0732 -0.0521 0.0201 -101 -1327 99 0.0
C -0.0385 -0.1519 -0.0573 -0.0385 -0.1519 -0.0573 -101 41 -80 0.0
C 0.0965 -0.2116 -0.0561 0.0965 -0.2116 -0.0561 46 -95 46 0.0
O 0.1287 -0.3060 -0.1236 0.1287 -0.3060 -0.1236 -32 60 18 0.0
O 0.1814 -0.1498 0.0285 0.1814 -0.1498 0.0285 -58 23 -6 0.0
H 0.0013 0.3401 -0.0539 0.0013 0.3401 -0.0539 -349 -180 308 0.0
H 0.0620 0.1675 -0.0824 0.0620 0.1675 -0.0824 887 410 -841 0.0
H -0.1558 0.2597 0.1125 -0.1558 0.2597 0.1125 1857 -2219 -1573 0.0
H -0.1531 0.0256 0.1924 -0.1531 0.0256 0.1924 39 572 -50 0.0
H -0.1080 -0.1969 -0.1268 -0.1080 -0.1969 -0.1268 35 62 -59 0.0
H 0.2649 -0.1975 0.0213 0.2649 -0.1975 0.0213 38 -11 -1 0.0

Sum of the work: 201.9 kJ/mol. Energy above the relaxed shape: 246.5 kJ/mol